Relaxed molecules: computed positions (Å); atoms in the order of the SMILES, hydrogens last

21
C8H10F2O
C -3.012 -0.371 -0.806
C -2.763 -0.308 0.681
O -3.688 -0.283 1.473
C -1.373 -0.280 1.179
C -0.292 -0.297 0.388
C 1.082 -0.282 0.908
C 2.193 -0.956 0.135
C 2.181 0.532 0.251
C 1.930 1.398 -0.940
F 3.121 1.779 -1.476
F 1.258 0.728 -1.917
H -4.084 -0.377 -0.980
H -2.568 -1.272 -1.230
H -2.564 0.485 -1.308
H -1.279 -0.241 2.258
H -0.413 -0.335 -0.686
H 1.155 -0.330 1.986
H 1.927 -1.373 -0.824
H 2.938 -1.504 0.691
H 2.888 0.985 0.933
H 1.366 2.301 -0.714

Bonds of each atom but hydrogen, with their lengths:
C1: C2 1.509, H12 1.086, H13 1.090, H14 1.089
C2: C1 1.509, O3 1.218, C4 1.477
O3: C2 1.218
C4: C2 1.477, C5 1.340, H15 1.084
C5: C4 1.340, C6 1.469, H16 1.081
C6: C5 1.469, C7 1.512, C8 1.517, H17 1.082
C7: C6 1.512, C8 1.493, H18 1.079, H19 1.079
C8: C6 1.517, C7 1.493, C9 1.494, H20 1.082
C9: C8 1.494, F10 1.360, F11 1.362, H21 1.088
F10: C9 1.360
F11: C9 1.362

Double bonds: C2=O3, C4=C5

SMILES: CC(=O)/C=C/[C@H]1C[C@H]1C(F)F

---

30
C13H13NO3
C 4.812 -0.857 0.044
O 3.774 -1.341 0.871
C 2.507 -1.252 0.381
C 1.495 -1.706 1.231
C 0.175 -1.653 0.823
C -0.172 -1.151 -0.435
C -1.622 -1.103 -0.855
C -2.433 -0.210 0.046
N -3.205 -0.821 0.872
O -3.890 0.060 1.718
C -2.254 1.227 -0.054
C -2.664 2.318 0.660
C -2.110 3.459 0.008
C -1.410 2.984 -1.053
O -1.482 1.635 -1.111
C 0.842 -0.702 -1.266
C 2.182 -0.749 -0.873
H 4.873 -1.422 -0.887
H 4.672 0.200 -0.185
H 5.730 -0.987 0.607
H 1.769 -2.092 2.203
H -0.606 -1.998 1.490
H -1.695 -0.751 -1.883
H -2.064 -2.097 -0.801
H -4.432 -0.542 2.233
H -3.280 2.296 1.537
H -2.219 4.491 0.290
H -0.834 3.456 -1.826
H 0.595 -0.299 -2.239
H 2.944 -0.391 -1.547

Bonds of each atom but hydrogen, with their lengths:
C1: O2 1.413, H18 1.091, H19 1.091, H20 1.085
O2: C1 1.413, C3 1.361
C3: O2 1.361, C4 1.397, C17 1.390
C4: C3 1.397, C5 1.383, H21 1.081
C5: C4 1.383, C6 1.398, H22 1.083
C6: C5 1.398, C7 1.510, C16 1.386
C7: C6 1.510, C8 1.506, H23 1.089, H24 1.089
C8: C7 1.506, N9 1.285, C11 1.452
N9: C8 1.285, O10 1.400
O10: N9 1.400, H25 0.960
C11: C8 1.452, C12 1.367, O15 1.371
C12: C11 1.367, C13 1.426, H26 1.072
C13: C12 1.426, C14 1.357, H27 1.075
C14: C13 1.357, O15 1.352, H28 1.073
O15: C11 1.371, C14 1.352
C16: C6 1.386, C17 1.397, H29 1.082
C17: C3 1.390, C16 1.397, H30 1.078

Double bond: C8=N9
Aromatic bonds: C3:C4, C3:C17, C4:C5, C5:C6, C6:C16, C11:C12, C11:O15, C12:C13, C13:C14, C14:O15, C16:C17

SMILES: COc1ccc(C/C(=N/O)c2ccco2)cc1

---

29
C12H15NO
C -2.927 -0.331 -2.986
C -2.742 -0.428 -1.671
C -1.458 -0.050 -0.986
N -0.883 -1.253 -0.404
C 0.426 -1.265 0.033
C 1.210 -0.188 0.235
C 2.551 -0.287 0.756
C 3.487 0.660 1.050
C 4.636 -0.040 1.537
C 4.317 -1.354 1.505
O 3.050 -1.529 1.032
C -1.735 1.010 0.069
C -1.561 2.299 -0.223
C -2.240 0.536 1.396
H -2.143 0.035 -3.636
H -3.867 -0.605 -3.443
H -3.537 -0.795 -1.032
H -0.776 0.379 -1.732
H -1.166 -2.099 -0.867
H 0.807 -2.252 0.256
H 0.855 0.812 0.035
H 3.364 1.721 0.932
H 5.570 0.380 1.867
H 4.845 -2.252 1.768
H -1.179 2.610 -1.187
H -1.802 3.073 0.492
H -1.477 -0.058 1.899
H -3.115 -0.106 1.279
H -2.509 1.379 2.027

Bonds of each atom but hydrogen, with their lengths:
C1: C2 1.331, H15 1.082, H16 1.081
C2: C1 1.331, C3 1.504, H17 1.084
C3: C2 1.504, N4 1.455, C12 1.521, H18 1.098
N4: C3 1.455, C5 1.380, H19 1.005
C5: N4 1.380, C6 1.347, H20 1.081
C6: C5 1.347, C7 1.442, H21 1.080
C7: C6 1.442, C8 1.364, O11 1.367
C8: C7 1.364, C9 1.431, H22 1.075
C9: C8 1.431, C10 1.353, H23 1.076
C10: C9 1.353, O11 1.364, H24 1.074
O11: C7 1.367, C10 1.364
C12: C3 1.521, C13 1.333, C14 1.497
C13: C12 1.333, H25 1.083, H26 1.081
C14: C12 1.497, H27 1.090, H28 1.092, H29 1.087

Double bonds: C1=C2, C5=C6, C12=C13
Aromatic bonds: C7:C8, C7:O11, C8:C9, C9:C10, C10:O11

SMILES: C=C[C@H](N/C=C/c1ccco1)C(=C)C